**Calculated conformers of COC(=O)c1c(Br)cc2ncc(S(C)(=O)=O)c(O)c2c1OC (gas phase, atoms numbered as in the SMILES, hydrogens last, machine-learned potential, ±0.1 kcal/mol)**

conformer: shape, energy above the lowest (kcal/mol)
1: C1-O2-C3-O4 -2°; O2-C3-C5-C6 -78°; C11-C12-S13-C14 86°; C12-C17-O18-H31 -8°; C19-C20-O21-C22 -86°; hydrogen bond O18-H···O16 1.73 Å, 0.00
2: C1-O2-C3-O4 -2°; O2-C3-C5-C6 -78°; C11-C12-S13-C14 -85°; C12-C17-O18-H31 8°; C19-C20-O21-C22 -86°; hydrogen bond O18-H···O15 1.73 Å, 0.29
3: C1-O2-C3-O4 1°; O2-C3-C5-C6 -102°; C11-C12-S13-C14 85°; C12-C17-O18-H31 -8°; C19-C20-O21-C22 81°; hydrogen bond O18-H···O16 1.73 Å, 1.32
4: C1-O2-C3-O4 -2°; O2-C3-C5-C6 -93°; C11-C12-S13-C14 -116°; C12-C17-O18-H31 -177°; C19-C20-O21-C22 92°, 1.69